Calculated reaction enthalpies from bond strengths (isolated molecules, 298.15 K, bond dissociation enthalpies in kcal/mol, from a machine-learned potential, ±0.6 kcal/mol)

NC(=O)CNS(=O)(=O)c1cccc(C2CC2)c1 + ClCl → Cl + NC(=O)CNS(=O)(=O)c1cccc(C2CC2Cl)c1
Broken: H-C in NC(=O)CNS(=O)(=O)c1cccc(C2CC2)c1 108.5, Cl-Cl in ClCl 57.8
Formed: H-Cl in Cl 103.0, C-Cl in NC(=O)CNS(=O)(=O)c1cccc(C2CC2Cl)c1 92.2
ΔH = 166.3 - 195.2 = -28.9 kcal/mol

CC(Oc1cnoc1)SCN(C)C + Cl → CC(Oc1cnoc1Cl)SCN(C)C + [H][H]
Broken: C-H in CC(Oc1cnoc1)SCN(C)C 116.8, Cl-H in Cl 103.0
Formed: C-Cl in CC(Oc1cnoc1Cl)SCN(C)C 98.1, H-H in [H][H] 104.1
ΔH = 219.8 - 202.2 = 17.6 kcal/mol